One bond to hydrogen stretched or pressed: computed positions (Å) and forces (kJ/mol/Å, ±0.9); atoms in the order of the SMILES, hydrogens last

molecule,bond,relaxed length (Å),length (Å),"force on H, away from its neighbour (kJ/mol/Å)",energy above the relaxed shape (kJ/mol)
CNC(=O)NBr,C1–H9,1.086,1.000,362.9,14.4
COCN(C)/C=C/C1CCC1,C10–H26,1.089,1.416,-425.0,94.5
C#CC[C@@H](Br)C=O,C3–H10,1.090,1.003,362.5,14.8
CN(C)c1nccc(S(C)(=O)=O)n1,C10–H22,1.086,0.956,630.7,36.2

## CNC(=O)NBr

Positions:
C1 0.727 0.153 -1.525
N2 0.007 0.409 -0.297
C3 -0.187 -0.583 0.593
O4 0.285 -1.699 0.503
N5 -1.067 -0.314 1.663
Br6 -1.184 1.435 2.324
H7 0.087 -0.294 -2.286
H8 1.542 -0.533 -1.316
H9 1.100 1.014 -1.871
H10 -0.504 1.266 -0.189
H11 -0.838 -0.929 2.433

Forces:
C1 -126.2 -298.5 113.1
N2 -4.1 -2.6 5.6
C3 0.8 2.2 -2.1
O4 0.2 -2.3 0.5
N5 -1.6 0.4 4.5
Br6 0.4 -1.7 -1.2
H7 -0.6 -6.4 3.6
H8 -4.1 -4.7 1.3
H9 134.7 313.2 -124.2
H10 1.0 -1.1 0.4
H11 -0.4 1.5 -1.6

## COCN(C)/C=C/C1CCC1

Positions:
C1 1.640 -1.209 -2.662
O2 1.095 -2.496 -2.453
C3 0.916 -2.799 -1.084
N4 -0.080 -2.022 -0.413
C5 -1.424 -2.114 -0.931
C6 0.293 -0.849 0.219
C7 -0.499 0.194 0.514
C8 -0.017 1.383 1.264
C9 -0.266 2.799 0.682
C10 -0.483 3.308 2.122
C11 -0.779 1.850 2.532
H12 1.816 -1.108 -3.729
H13 0.960 -0.422 -2.330
H14 2.591 -1.095 -2.129
H15 1.859 -2.673 -0.544
H16 0.622 -3.847 -1.075
H17 -2.142 -1.973 -0.124
H18 -1.568 -3.100 -1.366
H19 -1.623 -1.364 -1.703
H20 1.336 -0.829 0.518
H21 -1.540 0.196 0.213
H22 1.044 1.273 1.502
H23 0.521 3.249 0.079
H24 -1.200 2.813 0.118
H25 -1.254 4.056 2.292
H26 0.732 3.761 2.691
H27 -1.841 1.623 2.435
H28 -0.425 1.495 3.497

Forces:
C1 1.1 2.6 -0.4
O2 -0.2 -1.5 1.6
C3 -2.6 -3.7 -2.6
N4 2.0 2.6 1.9
C5 -1.1 -0.9 0.0
C6 -2.8 -1.1 -1.0
C7 1.8 2.5 1.8
C8 1.2 -3.5 -1.8
C9 28.6 7.5 12.7
C10 297.7 99.3 133.7
C11 30.7 7.6 9.6
H12 -0.4 -0.2 1.6
H13 0.1 -0.6 -0.7
H14 -0.5 -0.3 -0.5
H15 1.3 0.3 0.9
H16 1.3 2.1 -0.3
H17 -0.1 -0.1 0.8
H18 -0.2 0.0 0.1
H19 0.3 0.7 -1.2
H20 0.5 0.4 0.0
H21 -2.4 -0.9 -1.1
H22 -1.5 1.5 0.6
H23 -2.8 -1.8 -0.5
H24 -5.2 3.8 3.5
H25 26.4 11.9 13.3
H26 -366.0 -133.6 -169.7
H27 -4.9 6.5 -0.8
H28 -2.3 -1.1 -1.4

## C#CC[C@@H](Br)C=O

Positions:
C1 -0.266 -0.196 2.838
C2 0.149 -0.231 1.708
C3 0.625 -0.277 0.330
C4 -0.430 0.174 -0.663
Br5 -0.854 2.067 -0.460
C6 0.006 0.014 -2.100
O7 1.065 -0.468 -2.413
H8 -0.624 -0.160 3.837
H9 1.517 0.336 0.212
H10 0.885 -1.215 0.088
H11 -1.379 -0.336 -0.507
H12 -0.715 0.373 -2.851

Forces:
C1 1.4 -0.5 -4.2
C2 -4.5 6.0 10.7
C3 -87.4 318.2 77.1
C4 -2.7 11.2 2.0
Br5 -0.7 -1.2 -0.7
C6 -1.6 -0.5 -1.3
O7 1.8 -0.6 1.6
H8 0.4 -0.3 -0.1
H9 -0.5 7.5 1.5
H10 94.0 -339.2 -86.7
H11 -0.3 -0.7 0.0
H12 0.1 -0.1 0.3

## CN(C)c1nccc(S(C)(=O)=O)n1

Positions:
C1 -0.998 0.581 -2.300
N2 0.402 0.623 -1.927
C3 1.379 0.557 -2.996
C4 0.758 0.342 -0.653
N5 2.077 0.235 -0.378
C6 2.401 0.008 0.885
C7 1.464 -0.133 1.908
C8 0.153 -0.016 1.493
S9 -1.168 -0.126 2.696
C10 -2.288 -1.256 1.940
O11 -0.614 -0.732 3.872
O12 -1.802 1.155 2.775
N13 -0.234 0.205 0.247
H14 -1.599 1.082 -1.550
H15 -1.111 1.092 -3.253
H16 -1.360 -0.446 -2.405
H17 2.346 0.880 -2.628
H18 1.057 1.213 -3.800
H19 1.477 -0.460 -3.388
H20 3.461 -0.076 1.094
H21 1.724 -0.336 2.932
H22 -1.860 -2.106 1.853
H23 -2.584 -0.855 0.976
H24 -3.137 -1.318 2.617

Forces:
C1 2.0 0.3 -2.2
N2 -1.0 0.0 -2.0
C3 0.6 -1.4 2.2
C4 2.7 1.1 -0.6
N5 -2.7 1.0 -0.4
C6 4.0 -1.6 2.9
C7 -3.3 0.7 -4.7
C8 2.7 -0.9 3.7
S9 -6.7 10.2 3.6
C10 -271.3 537.0 57.3
O11 -1.8 -1.2 -4.8
O12 2.8 -0.2 0.4
N13 -0.6 -1.1 -1.5
H14 -1.3 0.4 1.2
H15 -0.1 -0.6 0.8
H16 0.1 0.2 -0.1
H17 -0.7 -0.6 -0.4
H18 -0.3 0.5 -0.6
H19 -0.2 0.9 -0.1
H20 -1.7 0.4 -0.5
H21 1.0 -0.1 2.2
H22 282.1 -561.1 -57.5
H23 -4.2 7.8 2.5
H24 -2.0 8.4 -1.4